Computed isomers (gas phase, 298.15 K)

C8H8N6O2 (±1.1 kJ/mol):

isomer: relative enthalpy (kJ/mol)
- O=C(CO)/C(=C/n1cnnn1)c1cc[nH]n1: 0.0
- O=C(CO)/C(=C\n1cnnn1)c1cc[nH]n1: 10.2

C8H14 (±1.5 kJ/mol):

- C=CC/C=C/CCC: 0.0
- C=CCC(C)CC=C: 0.8
- C=CCCCCC=C: 9.1
- CC#CCC(C)(C)C: 11.8
- C=CCCC1CCC1: 23.5
- CCCC#CCCC: 32.4
- CC#CCCCCC: 32.5
- C=CCCCC1CC1: 33.5
- C#CC[C@@H](C)CCC: 41.8
- C#CCCCC(C)C: 43.4
- C#CCCCCCC: 50.0
- C1CC1CCC1CC1: 58.1

C10H12O3 (±2 kJ/mol):

- C#C[C@@H]1C[C@@H](OC(C)=O)CCC1=O: 0.0
- C#C[C@@H]1CCC(=O)[C@@H](C(=O)OC)C1: 16.6

C7H10BNO4 (±1 kJ/mol):

- C#C[C@@]1(B(O)O)CO[C@@H](C(N)=O)C1: 0.0
- C#C[C@@]1(B(O)O)CO[C@H](C(N)=O)C1: 4.8

C5H6ClN (±0.7 kJ/mol):

- C=C/N=C/C=C/Cl: 0.0
- C=C/N=C/C=C\Cl: 0.2
- C=C/N=C\C=C\Cl: 16.5
- C=C/N=C\C=C/Cl: 19.3

C13H18O (±3 kJ/mol):

- CC(=O)c1cccc(CC(C)(C)C)c1: 0.0
- O[C@H]1CC[C@H](Cc2ccccc2)CC1: 11.2
- CC(=O)C[C@@H](c1ccccc1)C(C)C: 21.7
- CC(=O)C[C@@H](C)CCc1ccccc1: 24.2
- CC(=O)CCCCCc1ccccc1: 30.6
- c1ccc(OCC2CCCCC2)cc1: 47.7
- c1ccc(COC2CCCCC2)cc1: 56.7
- Cc1ccc([C@@H](O)/C=C/C(C)C)cc1: 84.3
- OCCc1cccc(CC2CCC2)c1: 120.3
- Cc1ccc(C[C@@H](CO)C2CC2)cc1: 123.9
- CC(C)c1cccc(OCC2CC2)c1: 147.7
- Cc1ccc(COCC2CCC2)cc1: 156.0

C8H12O4 (±0.9 kJ/mol):

- CC(=O)C/C=C(\O)CCC(=O)O: 0.0
- CC(=O)C/C=C(/O)CCC(=O)O: 8.2

C10H17BrN2 (±2 kJ/mol):

- Br[C@@]12CC[C@@H]3NCCCC[C@@H]3[C@@H]1N2: 0.0
- C=C[C@@H](CN)[C@H]1C[C@@H](C(=C)Br)CN1: 44.2
- C#C[C@@H]1[C@@H](N(C)CC)[C@]1(Br)CCN: 202.2